Electron affinities of radicals, calculated (gas phase, 298.15 K, from a machine-learned potential, ±0.5 kcal/mol)

radical	anion	electron affinity (kcal/mol)
COC1=C[N]C(C(F)(F)F)=N1	COc1c[n-]c(C(F)(F)F)n1	66.0
CSC1=C(F)C=C[N]1	CSc1[n-]ccc1F	54.0